# Bonds broken and formed, computed (isolated molecules, 298.15 K, bond dissociation enthalpies in kJ/mol, ±2 kJ/mol)

C#CCC(O)C(=O)CCCO + CCl (chloromethane) → CC(=O)CCCO + C#CCC(O)Cl
Broken: C-C in C#CCC(O)C(=O)CCCO 346, C-Cl in CCl (chloromethane) 350
Formed: C-C in CC(=O)CCCO 357, C-Cl in C#CCC(O)Cl 350
ΔH = 696 - 707 = -11 kJ/mol

C=CC=Cc1cccc(-c2cccs2)c1 + F (hydrogen fluoride) → C=CF + C=Cc1cccc(-c2cccs2)c1
Broken: C-C in C=CC=Cc1cccc(-c2cccs2)c1 490, F-H in F (hydrogen fluoride) 570
Formed: C-F in C=CF 519, C-H in C=Cc1cccc(-c2cccs2)c1 464
ΔH = 1060 - 983 = 77 kJ/mol